## Bonds broken and formed, computed (gas phase, 298.15 K, bond dissociation enthalpies in kcal/mol, from a machine-learned potential, ±0.5 kcal/mol)

O=C(CO)OP(=O)(O)O + S -> O=C(S)CO + O=P(O)(O)O: ΔH 2.4 kcal/mol
  broken: C-O in O=C(CO)OP(=O)(O)O 101.7, S-H in S 90.9
  formed: C-S in O=C(S)CO 75.5, O-H in O=P(O)(O)O 114.7